## Calculated bonds broken and formed (isolated molecules, 298.15 K, bond dissociation enthalpies in kcal/mol, from a machine-learned potential, ±0.5 kcal/mol)

O=Cc1cncnn1 + C → CC=O + c1cnncn1
Broken: C-C in O=Cc1cncnn1 93.3, C-H in C 104.7
Formed: C-C in CC=O 84.4, C-H in c1cnncn1 109.0
ΔH = 198.0 - 193.4 = 4.6 kcal/mol

C=CC(=O)C1CC1 + BrBr → BrC1CC1 + C=CC(=O)Br
Broken: C-C in C=CC(=O)C1CC1 95.0, Br-Br in BrBr 46.0
Formed: C-Br in BrC1CC1 77.5, C-Br in C=CC(=O)Br 68.6
ΔH = 141.0 - 146.1 = -5.1 kcal/mol

CC(C)CC(=O)CN(C)C + F → CC(C)CC(=O)F + CN(C)C
Broken: C-C in CC(C)CC(=O)CN(C)C 74.7, F-H in F 136.3
Formed: C-F in CC(C)CC(=O)F 121.9, C-H in CN(C)C 92.4
ΔH = 211.0 - 214.3 = -3.3 kcal/mol

C=Cc1cc(F)no1 + S → C=Cc1cc(S)no1 + F
Broken: C-F in C=Cc1cc(F)no1 127.5, S-H in S 90.9
Formed: C-S in C=Cc1cc(S)no1 92.0, F-H in F 136.3
ΔH = 218.4 - 228.3 = -9.9 kcal/mol